## Calculated acidities of CC(=O)CCSC(=O)Cc1ccco1 (isolated molecules, 298.15 K, ±2 kJ/mol)

ion formed	atom	deprotonation enthalpy (kJ/mol)
CC(=O)CCSC(=O)[CH-]c1ccco1	C	1427
CC(=O)[CH-]CSC(=O)Cc1ccco1	C	1485
[CH2-]C(=O)CCSC(=O)Cc1ccco1	C	1514